**Reaction thermochemistry, calculated (isolated molecules, 298.15 K, from a machine-learned potential, ±3 kJ/mol)**

reaction: type | ΔH (kJ/mol)
OB(O)C1CCC2CCC21 + ClCl → OB(O)C1(Cl)CCC2CCC21 + Cl: chlorination of a saturated carbon | -144
OB(O)C1CCC2CCC21 + [H][H] → CCC1CCC(B(O)O)C1: opening of the four-membered ring with hydrogen | -131
OB(O)C1CCC2CCC21 + [H][H] → OB(O)C1CCCCCC1: opening of the four-membered ring with hydrogen | -109
OB(O)C1CCC2CCC21 + ClCl → OB(O)C1C(Cl)CC2CCC21 + Cl: chlorination of a saturated carbon | -130
COC(=O)C1CCC(C(C)C)C1 + O → CC(C)C1CCC(C(=O)O)C1 + CO: hydrolysis of the C(=O)-O bond | 20
COC(=O)C1CCC(C(C)C)C1 + ClCl → CC(C)C1CCC(C(=O)OCCl)C1 + Cl: chlorination of a saturated carbon | -113
COC(=O)C1CCC(C(C)C)C1 + C → CC + CCC1CCC(C(=O)OC)C1: exchange of groups with methane | 18
COC(=O)C1CCC(C(C)C)C1 + C → CCC + COC(=O)C1CCC(C)C1: exchange of groups with methane | 18
COC(=O)C1CCC(C(C)C)C1 + ClCl → COC(=O)C1CCC(C(C)(C)Cl)C1 + Cl: chlorination of a saturated carbon | -141
C[Si](C)(C)c1cnnnc1 + O[N+](=O)[O-] → C[Si](C)(C)c1cnnnc1[N+](=O)[O-] + O: nitration of the aromatic ring with nitric acid | -107
C[Si](C)(C)c1cnnnc1 + ClCl → C[Si](C)(C)c1cnnnc1Cl + Cl: chlorination of the aromatic ring | -128
C[Si](C)(C)c1cnnnc1 + ClCl → C[Si](C)(CCl)c1cnnnc1 + Cl: chlorination of a saturated carbon | -103
NCCC(=O)NCCc1ccccc1 + ClCl → NCCC(=O)NCC(Cl)c1ccccc1 + Cl: chlorination of a saturated carbon | -124
NCCC(=O)NCCc1ccccc1 + O[N+](=O)[O-] → NCCC(=O)NCCc1ccccc1[N+](=O)[O-] + O: nitration of the aromatic ring with nitric acid | -119
NCCC(=O)NCCc1ccccc1 + C → CCNC(=O)CCN + Cc1ccccc1: exchange of groups with methane | 21
NCCC(=O)NCCc1ccccc1 + ClCl → NCCC(=O)NCCc1ccccc1Cl + Cl: chlorination of the aromatic ring | -125
NCCC(=O)NCCc1ccccc1 + C → CCCN + O=CNCCc1ccccc1: exchange of groups with methane | 51
NCCC(=O)NCCc1ccccc1 + ClCl → NCCC(=O)NCCc1cccc(Cl)c1 + Cl: chlorination of the aromatic ring | -124
NCCC(=O)NCCc1ccccc1 + ClCl → NCCC(=O)NC(Cl)Cc1ccccc1 + Cl: chlorination of a saturated carbon | -131
NCCC(=O)NCCc1ccccc1 + O → NCCC(=O)O + NCCc1ccccc1: hydrolysis of the C(=O)-N bond | 35